# Enthalpies of isomers (computed, gas phase, 298.15 K)

## C12H14BClN4O4S (±1.4 kJ/mol)

isomer: enthalpy above the lowest of these (kJ/mol)
O/N=C(/O)c1ccc(B(O)O)cc1C[C@@H](Cl)[C@@H](S)c1cn[nH]n1: 27
O/N=C(/O)c1ccc(B(O)O)cc1C[C@@H](Cl)[C@H](S)c1cn[nH]n1: 17
O/N=C(\O)c1ccc(B(O)O)cc1C[C@@H](Cl)[C@@H](S)c1cn[nH]n1: 4
O/N=C(\O)c1ccc(B(O)O)cc1C[C@@H](Cl)[C@H](S)c1cn[nH]n1: 0

## C8H16O2 (±1.9 kJ/mol)

CO[C@@H]1CO[C@@H](C(C)C)C1: 135
CCC(=O)C[C@@H](O)C(C)C: 47
CCC(=O)OCC(C)(C)C: 5
CC(C)CC(=O)OC(C)C: 0

## C8H17NO2 (±0.9 kJ/mol)

OCCCC[C@@H]1CC[C@@H](O)N1: 2
OCCCC[C@@H]1CC[C@H](O)N1: 0

## C9H14N2O2 (±2 kJ/mol)

C#CN[C@@H]1CCN[C@H](C(=O)OC)C1: 243
COC(=O)c1c[nH]c(C(C)(C)C)n1: 0

## C12H11NO4 (±1.1 kJ/mol)

C=C/C=C(\C(=O)CO)c1ccc([N+](=O)[O-])cc1: 8
C=C/C=C(/C(=O)CO)c1ccc([N+](=O)[O-])cc1: 0

## C7H8N2O (±1.9 kJ/mol)

C#CCC[C@@H](CC#N)N=O: 366
O=NCCc1ccncc1: 190
C[C@@H](N=O)c1ccncc1: 185
C#CCNC(=O)CCC#N: 115
CC(=O)[C@@H](C#N)CCC#N: 4
CC(=O)C[C@@H](C#N)CC#N: 0

## C9H16OS (±0.9 kJ/mol)

C=C[C@@H](CC)OC/C=C/SC: 3
C=C[C@@H](CC)OC/C=C\SC: 0

## C13H24N4O2S (±1.3 kJ/mol)

N[C@@H]1CCCC[C@@H]1OC(=O)[C@@H]1NN[C@@H]2SCCCN[C@H]21: 27
N[C@@H]1CCCC[C@@H]1OC(=O)[C@H]1NN[C@H]2SCCCN[C@H]12: 20
N[C@@H]1CCCC[C@@H]1OC(=O)[C@H]1NN[C@@H]2SCCCN[C@@H]21: 5
N[C@@H]1CCCC[C@H]1OC(=O)[C@@H]1NN[C@@H]2SCCCN[C@@H]21: 0